Calculated forces (±0.009 eV/Å), one bond to hydrogen stretched or pressed. Atoms in the order of the SMILES, hydrogens last

molecule	bond	relaxed length (Å)	length (Å)	force on H, away from its neighbour (eV/Å)	energy above the relaxed shape (eV)
O=C(CCc1ccccc1)SCCO	C13–H27	1.090	1.003	3.686	0.147